Bond dissociation enthalpy by substituent (computed, gas phase, 298.15 K, ±2 kJ/mol):

substituent: molecule, product, bond dissociation enthalpy (kJ/mol)
isopropyl: CC(C)CNc1cccc(C(C)C)c1, [CH2]C(C)C + CC(C)c1cccc([NH])c1, 306.4
methylthio: CSc1cccc(NCC(C)C)c1, CSc1cccc([NH])c1 + [CH2]C(C)C, 307.8
hydroxymethyl: CC(C)CNc1cccc(CO)c1, [CH2]C(C)C + [NH]c1cccc(CO)c1, 308.3
vinyl: C=Cc1cccc(NCC(C)C)c1, C=Cc1cccc([NH])c1 + [CH2]C(C)C, 308.6
carbamoyl: CC(C)CNc1cccc(C(N)=O)c1, [CH2]C(C)C + [NH]c1cccc(C(N)=O)c1, 312.8
methoxycarbonyl: COC(=O)c1cccc(NCC(C)C)c1, COC(=O)c1cccc([NH])c1 + [CH2]C(C)C, 313.0
bromo: CC(C)CNc1cccc(Br)c1, [CH2]C(C)C + [NH]c1cccc(Br)c1, 313.1
carboxy: CC(C)CNc1cccc(C(=O)O)c1, [CH2]C(C)C + [NH]c1cccc(C(=O)O)c1, 313.2

tert-butyl: CC(C)(C)C1C=CC=CC1=O, CC(C)(C)C1[C]=CC=CC1=O + [H], 456.7
isopropyl: CC(C)C1C=CC=CC1=O, CC(C)C1[C]=CC=CC1=O + [H], 457.7
allyl: C=CCC1C=CC=CC1=O, C=CCC1[C]=CC=CC1=O + [H], 460.7
dimethylphosphino: CP(C)C1C=CC=CC1=O, CP(C)C1[C]=CC=CC1=O + [H], 464.0
methoxycarbonyl: COC(=O)C1C=CC=CC1=O, COC(=O)C1[C]=CC=CC1=O + [H], 464.3
dihydroxyboryl: O=C1C=CC=CC1B(O)O, O=C1C=CC=[C]C1B(O)O + [H], 465.9
cyano: N#CC1C=CC=CC1=O, N#CC1[C]=CC=CC1=O + [H], 468.0
phenoxy: O=C1C=CC=CC1Oc1ccccc1, O=C1C=CC=[C]C1Oc1ccccc1 + [H], 468.3